## Deprotonation enthalpy by substituent, computed (gas phase, 298.15 K, ±2 kJ/mol)

| substituent | molecule | product | deprotonation enthalpy (kJ/mol) |
| --- | --- | --- | --- |
| cyano | N#Cc1ccc(O)[nH]1 | N#Cc1ccc(O)[n-]1 | 1391.3 |
| methoxycarbonyl | COC(=O)c1ccc(O)[nH]1 | COC(=O)c1ccc(O)[n-]1 | 1432.5 |
| hydroxymethyl | OCc1ccc(O)[nH]1 | OCc1ccc(O)[n-]1 | 1446.5 |
| dimethylamino | CN(C)c1ccc(O)[nH]1 | CN(C)c1ccc(O)[n-]1 | 1462.2 |
| ethyl | CCc1ccc(O)[nH]1 | CCc1ccc(O)[n-]1 | 1470.2 |

| substituent | molecule | product | deprotonation enthalpy (kJ/mol) |
| --- | --- | --- | --- |
| fluoromethyl | CP(C)CC(=O)SCCF | CP(C)[CH-]C(=O)SCCF | 1443.4 |
| dimethylphosphino | CP(C)CSC(=O)CP(C)C | CP(C)[CH-]C(=O)SCP(C)C | 1448.1 |
| carboxymethyl | CP(C)CC(=O)SCCC(=O)O | CP(C)[CH-]C(=O)SCCC(=O)O | 1451.6 |
| tert-butyl | CP(C)CC(=O)SCC(C)(C)C | CP(C)[CH-]C(=O)SCC(C)(C)C | 1458.4 |
| H | CSC(=O)CP(C)C | CSC(=O)[CH-]P(C)C | 1467.5 |

| substituent | molecule | product | deprotonation enthalpy (kJ/mol) |
| --- | --- | --- | --- |
| cyano | N#Cc1cccc2cc(C=O)[nH]c12 | N#Cc1cccc2cc(C=O)[n-]c12 | 1382.7 |
| bromo | O=Cc1cc2cccc(Br)c2[nH]1 | O=Cc1cc2cccc(Br)c2[n-]1 | 1405.7 |
| vinyl | C=Cc1cccc2cc(C=O)[nH]c12 | C=Cc1cccc2cc(C=O)[n-]c12 | 1412.7 |
| phenyl | O=Cc1cc2cccc(-c3ccccc3)c2[nH]1 | O=Cc1cc2cccc(-c3ccccc3)c2[n-]1 | 1413.6 |
| aminomethyl | NCc1cccc2cc(C=O)[nH]c12 | NCc1cccc2cc(C=O)[n-]c12 | 1415.3 |